Electron affinities of radicals (computed, isolated molecules, 298.15 K, ±2 kJ/mol)

radical	anion	electron affinity (kJ/mol)
[CH2]C(=O)OC(=O)CCC(=O)c1ccc(C#N)cc1	[CH2-]C(=O)OC(=O)CCC(=O)c1ccc(C#N)cc1	269
CC(=O)OC(=O)[CH]CC(=O)c1ccc(C#N)cc1	CC(=O)OC(=O)[CH-]CC(=O)c1ccc(C#N)cc1	291
CC(=O)OC(=O)C[CH]C(=O)c1ccc(C#N)cc1	CC(=O)OC(=O)C[CH-]C(=O)c1ccc(C#N)cc1	298
N#Cc1cc2cccc([O])c2[nH]1	N#Cc1cc2cccc([O-])c2[nH]1	255
N#CC1=Cc2cccc(O)c2[N]1	N#Cc1cc2cccc(O)c2[n-]1	313
[O]N=Cc1ccnc2ncncc12	[O-]N=Cc1ccnc2ncncc12	265
CCC[N]S(=O)(=O)COC(C)=O	CCC[N-]S(=O)(=O)COC(C)=O	307
CCCNS(=O)(=O)[CH]OC(C)=O	CCCNS(=O)(=O)[CH-]OC(C)=O	208
[CH2]C(=O)OCS(=O)(=O)NCCC	[CH2-]C(=O)OCS(=O)(=O)NCCC	253